# Bond dissociation enthalpy by substituent (calculated, isolated molecules, 298.15 K, ±0.03 eV)

| substituent | molecule | product | bond dissociation enthalpy (eV) |
| --- | --- | --- | --- |
| isopropyl | CC(C)c1ccc2c(-c3ccccc3)c[nH]c2c1 | CC(C)c1c[c]c2c(-c3ccccc3)c[nH]c2c1 + [H] | 4.867 |
| methyl | Cc1ccc2c(-c3ccccc3)c[nH]c2c1 | Cc1c[c]c2c(-c3ccccc3)c[nH]c2c1 + [H] | 4.872 |
| amino | Nc1ccc2c(-c3ccccc3)c[nH]c2c1 | Nc1c[c]c2c(-c3ccccc3)c[nH]c2c1 + [H] | 4.876 |
| vinyl | C=Cc1ccc2c(-c3ccccc3)c[nH]c2c1 | C=Cc1c[c]c2c(-c3ccccc3)c[nH]c2c1 + [H] | 4.877 |
| hydroxymethyl | OCc1ccc2c(-c3ccccc3)c[nH]c2c1 | OCc1c[c]c2c(-c3ccccc3)c[nH]c2c1 + [H] | 4.877 |
| H | c1ccc(-c2c[nH]c3ccccc23)cc1 | [c]1cccc2[nH]cc(-c3ccccc3)c12 + [H] | 4.878 |
| mercapto | Sc1ccc2c(-c3ccccc3)c[nH]c2c1 | Sc1c[c]c2c(-c3ccccc3)c[nH]c2c1 + [H] | 4.879 |
| methylthio | CSc1ccc2c(-c3ccccc3)c[nH]c2c1 | CSc1c[c]c2c(-c3ccccc3)c[nH]c2c1 + [H] | 4.880 |
| methoxy | COc1ccc2c(-c3ccccc3)c[nH]c2c1 | COc1c[c]c2c(-c3ccccc3)c[nH]c2c1 + [H] | 4.880 |
| hydroxy | Oc1ccc2c(-c3ccccc3)c[nH]c2c1 | Oc1c[c]c2c(-c3ccccc3)c[nH]c2c1 + [H] | 4.885 |
| bromo | Brc1ccc2c(-c3ccccc3)c[nH]c2c1 | Brc1c[c]c2c(-c3ccccc3)c[nH]c2c1 + [H] | 4.888 |
| acetyl | CC(=O)c1ccc2c(-c3ccccc3)c[nH]c2c1 | CC(=O)c1c[c]c2c(-c3ccccc3)c[nH]c2c1 + [H] | 4.889 |
| carbamoyl | NC(=O)c1ccc2c(-c3ccccc3)c[nH]c2c1 | NC(=O)c1c[c]c2c(-c3ccccc3)c[nH]c2c1 + [H] | 4.889 |
| ethynyl | C#Cc1ccc2c(-c3ccccc3)c[nH]c2c1 | C#Cc1c[c]c2c(-c3ccccc3)c[nH]c2c1 + [H] | 4.891 |
| chloro | Clc1ccc2c(-c3ccccc3)c[nH]c2c1 | Clc1c[c]c2c(-c3ccccc3)c[nH]c2c1 + [H] | 4.892 |
| carboxy | O=C(O)c1ccc2c(-c3ccccc3)c[nH]c2c1 | O=C(O)c1c[c]c2c(-c3ccccc3)c[nH]c2c1 + [H] | 4.896 |
| fluoro | Fc1ccc2c(-c3ccccc3)c[nH]c2c1 | Fc1c[c]c2c(-c3ccccc3)c[nH]c2c1 + [H] | 4.897 |
| formyl | O=Cc1ccc2c(-c3ccccc3)c[nH]c2c1 | O=Cc1c[c]c2c(-c3ccccc3)c[nH]c2c1 + [H] | 4.898 |
| cyano | N#Cc1ccc2c(-c3ccccc3)c[nH]c2c1 | N#Cc1c[c]c2c(-c3ccccc3)c[nH]c2c1 + [H] | 4.910 |
| nitro | O=[N+]([O-])c1ccc2c(-c3ccccc3)c[nH]c2c1 | O=[N+]([O-])c1c[c]c2c(-c3ccccc3)c[nH]c2c1 + [H] | 4.916 |

| substituent | molecule | product | bond dissociation enthalpy (eV) |
| --- | --- | --- | --- |
| isopropenyl | C=CC(OC(=O)Cc1ccc(C)cc1)C(=C)C | [CH]=C + C=C(C)[CH]OC(=O)Cc1ccc(C)cc1 | 3.782 |
| propynyl | C=CC(C#CC)OC(=O)Cc1ccc(C)cc1 | [CH]=C + CC#C[CH]OC(=O)Cc1ccc(C)cc1 | 3.819 |
| chloromethyl | C=CC(CCl)OC(=O)Cc1ccc(C)cc1 | [CH]=C + Cc1ccc(CC(=O)O[CH]CCl)cc1 | 4.227 |
| acetamido | C=CC(NC(C)=O)OC(=O)Cc1ccc(C)cc1 | [CH]=C + CC(=O)N[CH]OC(=O)Cc1ccc(C)cc1 | 4.276 |
| cyclobutyl | C=CC(OC(=O)Cc1ccc(C)cc1)C1CCC1 | [CH]=C + Cc1ccc(CC(=O)O[CH]C2CCC2)cc1 | 4.313 |
| H | C=CCOC(=O)Cc1ccc(C)cc1 | [CH]=C + [CH2]OC(=O)Cc1ccc(C)cc1 | 4.353 |

| substituent | molecule | product | bond dissociation enthalpy (eV) |
| --- | --- | --- | --- |
| ethynyl | C#CCNC(=O)c1cccc(C=C)c1 | C#C[CH2] + C=Cc1cccc(C([NH])=O)c1 | 3.519 |
| cyano | C=Cc1cccc(C(=O)NCC#N)c1 | C=Cc1cccc(C([NH])=O)c1 + [CH2]C#N | 3.627 |
| methylthio | C=Cc1cccc(C(=O)NCSC)c1 | C=Cc1cccc(C([NH])=O)c1 + [CH2]SC | 3.812 |
| formyl | C=Cc1cccc(C(=O)NCC=O)c1 | C=Cc1cccc(C([NH])=O)c1 + [CH2]C=O | 3.832 |
| dimethylamino | C=Cc1cccc(C(=O)NCN(C)C)c1 | C=Cc1cccc(C([NH])=O)c1 + [CH2]N(C)C | 3.857 |
| mercapto | C=Cc1cccc(C(=O)NCS)c1 | C=Cc1cccc(C([NH])=O)c1 + [CH2]S | 3.864 |
| acetyl | C=Cc1cccc(C(=O)NCC(C)=O)c1 | C=Cc1cccc(C([NH])=O)c1 + [CH2]C(C)=O | 3.923 |
| carboxy | C=Cc1cccc(C(=O)NCC(=O)O)c1 | C=Cc1cccc(C([NH])=O)c1 + [CH2]C(=O)O | 3.938 |
| amino | C=Cc1cccc(C(=O)NCN)c1 | C=Cc1cccc(C([NH])=O)c1 + [CH2]N | 3.945 |
| methoxycarbonyl | C=Cc1cccc(C(=O)NCC(=O)OC)c1 | C=Cc1cccc(C([NH])=O)c1 + [CH2]C(=O)OC | 3.954 |
| carbamoyl | C=Cc1cccc(C(=O)NCC(N)=O)c1 | C=Cc1cccc(C([NH])=O)c1 + [CH2]C(N)=O | 4.027 |
| chloro | C=Cc1cccc(C(=O)NCCl)c1 | C=Cc1cccc(C([NH])=O)c1 + [CH2]Cl | 4.033 |
| H | C=Cc1cccc(C(=O)NC)c1 | C=Cc1cccc(C([NH])=O)c1 + [CH3] | 4.042 |
| methyl | C=Cc1cccc(C(=O)NCC)c1 | C=Cc1cccc(C([NH])=O)c1 + [CH2]C | 4.087 |
| bromo | C=Cc1cccc(C(=O)NCBr)c1 | C=Cc1cccc(C([NH])=O)c1 + [CH2]Br | 4.091 |
| methoxy | C=Cc1cccc(C(=O)NCOC)c1 | C=Cc1cccc(C([NH])=O)c1 + [CH2]OC | 4.103 |
| ethyl | C=Cc1cccc(C(=O)NCCC)c1 | C=Cc1cccc(C([NH])=O)c1 + [CH2]CC | 4.107 |
| isopropyl | C=Cc1cccc(C(=O)NCC(C)C)c1 | C=Cc1cccc(C([NH])=O)c1 + [CH2]C(C)C | 4.133 |
| hydroxymethyl | C=Cc1cccc(C(=O)NCCO)c1 | C=Cc1cccc(C([NH])=O)c1 + [CH2]CO | 4.194 |
| hydroxy | C=Cc1cccc(C(=O)NCO)c1 | C=Cc1cccc(C([NH])=O)c1 + [CH2]O | 4.201 |